Computed positions (Å) and forces (kJ/mol/Å, ±0.9), distorted molecules. Atoms in the order of the SMILES, hydrogens last

C#C/C=C\[C@@H]1C[C@@H]1CCO:

Energy above the relaxed shape: 35.6 kJ/mol

22
positions, forces
C 3.144 0.589 -3.150 1.2 -0.4 -0.1
C 1.991 0.826 -2.879 -1.2 0.4 1.0
C 0.630 1.125 -2.577 2.4 0.2 -1.7
C -0.057 0.551 -1.577 -3.0 1.3 -0.8
C 0.485 -0.462 -0.666 2.1 -2.8 2.7
C -0.440 -1.503 -0.075 1.1 1.3 0.8
C 0.144 -0.440 0.811 -3.3 4.0 -4.3
C -0.729 0.632 1.415 8.3 -11.5 -1.9
C -1.301 0.197 2.755 327.3 -432.6 -234.7
O -2.182 -0.907 2.636 0.6 -12.8 -4.7
H 4.158 0.380 -3.388 -0.9 0.1 0.1
H 0.144 1.859 -3.206 -0.4 -0.1 -0.1
H -1.089 0.851 -1.441 1.6 -0.4 0.2
H 1.486 -0.793 -0.903 -1.2 0.8 -0.6
H -0.070 -2.515 -0.004 0.2 0.0 -0.3
H -1.488 -1.413 -0.324 -0.6 -0.1 -0.2
H 0.960 -0.757 1.449 0.3 -0.2 0.9
H -0.146 1.545 1.558 0.8 1.5 0.3
H -1.556 0.873 0.748 -1.3 0.5 -0.5
H -0.485 -0.035 3.449 6.2 -6.7 -5.1
H -1.818 0.905 3.140 -337.2 458.0 247.4
H -1.708 -1.604 2.177 -3.0 -0.3 1.4

Bond to hydrogen, length, relaxed length, force on H away from its neighbour:
C1–H11 1.062 1.062 -0.9
C3–H12 1.082 1.082 0.2
C4–H13 1.083 1.083 -1.6
C5–H14 1.081 1.081 -1.2
C6–H15 1.080 1.080 0.0
C6–H16 1.081 1.081 0.6
C7–H17 1.083 1.083 0.8
C8–H18 1.093 1.093 1.7
C8–H19 1.089 1.089 1.4
C9–H20 1.096 1.096 2.8
C9–H21 0.957 1.088 620.2
O10–H22 0.960 0.960 -1.9

COC(=O)/C=C\C(=O)OCCCO:

Energy above the relaxed shape: 30.5 kJ/mol

25
positions, forces
C -0.528 -3.260 0.254 -1.4 1.0 0.2
O 0.067 -2.698 -0.927 -1.7 -2.0 -0.5
C 0.771 -1.587 -0.717 2.1 1.5 0.9
O 0.933 -1.089 0.375 -1.2 1.0 1.4
C 1.333 -1.058 -1.980 -0.8 -0.1 -2.9
C 1.727 0.210 -2.104 0.8 -1.4 -0.8
C 1.656 1.214 -1.000 -0.8 1.5 -0.4
O 2.630 1.728 -0.519 1.9 -0.4 0.9
O 0.395 1.477 -0.655 -0.2 0.4 0.1
C 0.240 2.222 0.570 17.9 42.8 -4.5
C -1.229 2.199 0.924 99.0 35.4 -20.4
C -1.689 0.786 1.027 -493.1 51.5 160.3
O -1.140 0.028 2.053 98.4 -27.9 -14.5
H 0.245 -3.528 0.969 0.3 -0.1 0.1
H -1.208 -2.544 0.710 0.7 -1.5 -0.3
H -1.063 -4.140 -0.084 0.4 0.7 -0.1
H 1.412 -1.751 -2.805 0.2 0.9 1.0
H 2.177 0.554 -3.025 -0.4 -0.3 0.6
H 0.613 3.233 0.425 7.0 0.5 -1.8
H 0.845 1.740 1.336 -0.1 -0.8 1.1
H -1.350 2.725 1.872 -4.4 -11.5 1.0
H -1.800 2.742 0.168 -3.7 -13.8 0.0
H -2.841 0.854 1.349 204.4 -6.2 -76.4
H -1.748 0.286 0.089 49.5 -44.1 -78.9
H -0.344 -0.349 1.664 25.0 -27.2 34.2

Bond to hydrogen, length, relaxed length, force on H away from its neighbour:
C1–H14 1.087 1.087 0.3
C1–H15 1.088 1.088 -1.6
C1–H16 1.084 1.084 -0.7
C5–H17 1.080 1.080 -1.3
C6–H18 1.081 1.081 -0.8
C10–H19 1.087 1.087 3.1
C10–H20 1.089 1.089 1.1
C11–H21 1.091 1.091 -4.2
C11–H22 1.092 1.092 -4.9
C12–H23 1.198 1.089 -217.4
C12–H24 1.065 1.093 87.5
O13–H25 0.963 0.963 17.5